Geometry, calculated (isolated molecules, Å, at the energy minimum)

CON1C[C@H](Cl)CC1=O, C5H8ClNO2

17
C5H8ClNO2
H 2.0876 0.7348 -1.6065
C 0.4826 -0.8356 0.8685
C 1.6912 0.6305 -0.6014
C 1.6839 -0.7976 -0.0715
C 0.2363 1.0615 -0.5093
H -3.5893 0.3873 0.5138
N -0.4240 0.0432 0.1530
O -1.6057 0.3514 0.8097
H 1.5488 -1.5116 -0.8783
O -0.2678 2.0759 -0.9214
H 0.0590 -1.8295 0.9805
H 2.2580 1.2825 0.0647
H -2.6350 0.8279 -0.9255
H 0.7378 -0.4332 1.8520
Cl 3.1876 -1.2582 0.7575
C -2.7076 0.1533 -0.0751
H -2.7433 -0.8827 -0.4109

Rotational constants (GHz): 3.052, 0.794, 0.661

C=CN[C@H](C=C)c1ccc(OC)cc1, C12H15NO

29
C12H15NO
H 0.7443 0.0613 -2.0321
C 1.6454 1.1167 2.9417
C -2.4354 0.2193 0.1349
C 4.0083 -0.8404 1.2806
H 1.7091 1.9560 3.6188
H 2.9523 -2.6465 1.4691
C -0.0222 0.2084 -0.0405
H 4.9617 -1.3239 1.4182
H 3.9929 0.2321 1.1602
H -1.4542 -0.0057 -3.1120
H 2.0870 0.3993 -0.1656
N 1.5908 -1.1167 1.1796
H -1.1083 0.3540 1.8056
H -3.4936 0.8567 -3.6462
C -2.5454 0.1213 -1.2545
H -5.0183 -0.0044 -3.3452
C 1.4537 1.3027 1.6389
H 1.3583 2.3060 1.2381
C -1.1881 0.2658 0.7303
H 0.9349 -1.8130 0.8703
C 2.8911 -1.5782 1.3061
H 1.7512 0.1207 3.3481
H -3.3408 0.2643 0.7231
O -3.8123 0.0879 -1.7452
C -0.1466 0.1086 -1.4188
H -3.5073 -0.9208 -3.5326
C 1.3398 0.2013 0.6160
C -3.9515 -0.0004 -3.1496
C -1.3969 0.0676 -2.0372

Rotational constants (GHz): 1.827, 0.315, 0.291

O=[N+]([O-])[C@H]1CCC=C[C@H]1c1ccncc1, C11H12N2O2

27
C11H12N2O2
C -1.7854 -1.7419 -0.8663
H -2.6696 -2.0541 -1.4081
C -1.6539 -2.1948 0.5584
H -1.0472 -0.6798 -2.5152
H -2.6047 -2.0593 1.0754
C -0.5505 -1.4444 1.3008
H 2.5010 1.2415 -0.9106
C 0.4015 -0.5148 -0.8579
H -0.2960 -1.9490 2.2305
H -1.7239 1.1446 -0.1728
H -1.5981 3.5636 0.3184
H -0.8753 -0.4372 1.5588
O 2.9356 -0.9481 0.5379
O 1.7038 -0.2538 2.1818
C -0.7731 1.6564 -0.2217
C -0.8778 -0.9904 -1.4920
C 0.3881 0.9740 -0.5731
H 1.2273 -0.7044 -1.5459
H -1.4534 -3.2702 0.5760
N 1.8631 -0.8149 1.1124
H 2.4387 3.6604 -0.4011
C 1.5659 1.7144 -0.6427
H 0.9740 -2.3575 0.0783
N 0.4219 3.7332 -0.0135
C 0.6600 -1.3649 0.4000
C -0.7034 3.0185 0.0462
C 1.5312 3.0728 -0.3539

Rotational constants (GHz): 0.880, 0.562, 0.425

O=C(/C=C(\O)Br)CC1CC1, C7H9BrO2

19
C7H9BrO2
C 0.5937 1.8324 -1.1177
C -0.7682 -0.3456 -0.7880
O 1.2155 -1.5888 -0.3458
H -1.0058 1.6723 -2.6521
H -0.9386 1.4825 0.4288
H 1.8493 -2.2211 0.9435
H 1.2735 1.2310 -1.7033
C 0.1583 -1.1217 0.1083
O 1.8106 -2.4265 1.9350
C 0.6755 -1.9112 2.3198
H 1.0589 2.6126 -0.5360
C -0.7759 2.0932 -1.6846
H -0.5089 -0.5813 -1.8192
H -1.2359 3.0479 -1.4822
C -0.1925 -1.2591 1.5034
Br 0.3115 -2.1448 4.1464
C -0.6045 1.1374 -0.5403
H -1.8012 -0.6476 -0.6051
H -1.1153 -0.8616 1.8893

Rotational constants (GHz): 2.308, 0.355, 0.329

C#CC/C(CC(C)(C)C)=N/C, C10H17N

28
C10H17N
C -0.3657 0.5736 -0.2167
C 0.5991 -1.3725 -1.5259
H 1.5191 -1.3639 -0.9408
C 0.4989 0.6790 2.2129
H -1.7236 -0.1875 -2.4189
C 2.4155 1.3184 -0.9366
H 0.1724 -0.3337 2.4525
C 0.7951 0.7999 0.7261
H -1.5942 -1.4699 1.1334
H -1.1063 -2.8128 0.0963
H 0.7505 -0.7562 -2.4126
C -0.8078 -1.8321 0.4691
H 1.4251 0.8738 2.7494
H 2.9557 2.2622 -0.9858
H -1.2735 0.8989 0.2961
H 0.4199 -2.3967 -1.8560
C -1.4005 2.3889 2.9792
C -1.8383 -0.8728 -1.5779
H -2.0294 -1.8698 -1.9771
H 1.6168 1.3274 -1.6788
H 3.1213 0.5314 -1.2015
C -0.5864 -0.8770 -0.7023
H -2.7135 -0.5635 -1.0050
H -0.2584 1.2126 -1.0938
H 0.1038 -1.9677 1.0514
H -2.1491 3.0768 3.2842
N 1.9933 1.1189 0.4346
C -0.5398 1.6141 2.6445

Rotational constants (GHz): 1.275, 0.833, 0.609

C#CC/C(CC(C)(C)C)=N\C, C10H17N

28
C10H17N
C -0.8431 -0.2771 -1.2710
C -0.7708 -1.7310 -0.8076
H -1.7239 -2.2271 -0.9975
C 1.0426 0.6616 0.2327
C 0.5235 0.4328 -1.1615
H -1.6527 0.4408 0.6147
H -1.9469 1.5166 -0.7484
H 2.2119 1.4605 2.4069
C 1.3868 2.0963 2.0778
N 0.9108 1.8230 0.7353
H -0.5081 -0.7727 -3.3592
H 0.5642 1.9624 2.7814
H 1.8109 -1.3489 0.2435
H -0.1454 -1.6189 3.9667
H -1.3279 0.7724 -3.1087
C 1.7225 -0.5140 0.9363
H 0.4341 1.4153 -1.6249
H -2.2091 -0.7424 -2.8861
C -1.8897 0.4697 -0.4488
H 2.7374 -0.2218 1.2155
H 1.2586 -0.1454 -1.7308
H -0.5695 -1.8103 0.2601
C 0.3906 -1.3058 3.1056
H 1.7017 3.1358 2.1252
C -1.2448 -0.2523 -2.7447
H -2.8714 0.0154 -0.5917
H 0.0022 -2.2790 -1.3507
C 1.0054 -0.9559 2.1299

Rotational constants (GHz): 1.567, 0.767, 0.640